## Geometry, computed (gas phase, Å, at the energy minimum)

37
C12H22N2S
C 1.6800 -1.0020 0.0993
C -1.4922 -0.5970 -3.7151
H 2.0130 1.7319 3.5943
H -1.4083 -0.6284 -0.0236
N 1.2592 -0.1807 3.8110
H 1.9127 -1.7795 2.6483
H 0.6141 1.6143 4.6500
H -3.5927 -0.4465 -3.1919
H -2.7088 -1.6100 -2.2252
H 1.5412 -2.0871 0.1172
H 2.7492 -0.8358 0.2621
C 1.7753 -0.7007 2.5569
C -0.0818 -0.6511 -1.7458
H 2.7694 -0.2658 2.4111
H -1.3858 -1.5777 -4.1831
H -0.0976 0.7938 -3.1559
H -0.3152 -1.7225 -1.7365
H -0.0260 -0.9170 1.4361
S -0.5279 1.5969 -0.0932
H -1.7194 0.1138 -4.5094
H 0.3851 -0.6409 4.0368
H 1.6036 0.5890 -1.3539
N -0.2038 -0.2138 -3.1308
C -1.1185 0.0481 -0.8277
C 0.1309 1.6327 2.5443
H 1.6033 1.5973 0.9728
C -2.3800 0.4225 -1.6210
C 0.9332 -0.4080 1.3020
H -0.8668 1.2161 2.7109
H -2.2378 1.3957 -2.1015
C 1.0352 1.2557 3.7111
C -2.6401 -0.6251 -2.6928
H 0.0136 2.7166 2.4796
H -3.2221 0.5296 -0.9392
C 1.3550 -0.4733 -1.2935
C 0.6614 1.0933 1.2152
H 1.9892 -0.9845 -2.0189
SMILES: C1CN[C@H]2CC[C@H]3CNCC[C@@H]3S[C@H]2C1